# Reaction thermochemistry, calculated (gas phase, 298.15 K, ±3 kJ/mol)

reaction	type	heat of reaction (kJ/mol)	Gibbs energy of reaction (kJ/mol)
CN(C)COC(=O)C(=O)C=O + hydrogen, [H][H] → CN(C)COC(=O)C(O)C=O	reverse of the loss of hydrogen from the alcohol	-117	-79
CN(C)COC(=O)C(O)C(=O)O + water, O → CN(C)COC(=O)C(O)C=O + hydrogen peroxide, OO	reverse of the oxidation of the C(=O)-H group with hydrogen peroxide	371	361
CN(C)COC(=O)C(O)C(O)O → CN(C)COC(=O)C(O)C=O + water, O	reverse of the hydration of the carbonyl group	48	-3
acetaldehyde, CC=O + CN(C)COC(=O)CO → CN(C)COC(=O)C(O)C=O + methane, C	reverse of the exchange of groups with methane	-9	1
CN(C)CO + O=CC(O)C(=O)O → CN(C)COC(=O)C(O)C=O + water, O	reverse of the hydrolysis of the C(=O)-O bond	-14	-12
CN(C)COC(=O)C(O)C(O)C#N → CN(C)COC(=O)C(O)C=O + hydrogen cyanide, C#N	reverse of the addition of hydrogen cyanide to the carbonyl group	72	23
COC(O)C(O)C(=O)OCN(C)C → CN(C)COC(=O)C(O)C=O + methanol, CO	reverse of the addition of methanol to the carbonyl group	64	7
CN(CCl)COC(=O)C(O)C=O + hydrogen chloride, Cl → CN(C)COC(=O)C(O)C=O + chlorine, ClCl	reverse of the chlorination of a saturated carbon	122	121
CN(C)CO + NCC(O)C(=O)O → CN(C)COC(=O)C(O)CN + water, O	reverse of the hydrolysis of the C(=O)-O bond	-15	-11
CN(C)COC(=O)C=CN + water, O → CN(C)COC(=O)C(O)CN	reverse of the loss of water	7	56
CN(CCl)COC(=O)C(O)CN + hydrogen chloride, Cl → CN(C)COC(=O)C(O)CN + chlorine, ClCl	reverse of the chlorination of a saturated carbon	128	127
CC(O)C(=O)OCN(C)C + methylamine, CN → CN(C)COC(=O)C(O)CN + methane, C	reverse of the exchange of groups with methane	-24	-14
CC(=O)OCN(C)C + ethanolamine, NCCO → CN(C)COC(=O)C(O)CN + methane, C	reverse of the exchange of groups with methane	-25	-11
CN(C)COC(=O)C(=O)CN + hydrogen, [H][H] → CN(C)COC(=O)C(O)CN	reverse of the loss of hydrogen from the alcohol	-96	-55
CN(C)COC(=O)C(O)C(N)Cl + hydrogen chloride, Cl → CN(C)COC(=O)C(O)CN + chlorine, ClCl	reverse of the chlorination of a saturated carbon	139	137